Bonds broken and formed (computed, gas phase, 298.15 K, bond dissociation enthalpies in kcal/mol, machine-learned potential, ±0.5 kcal/mol)

CC(C)CCCCN + hydrogen sulfide, S -> methanethiol, CS + CCCCCCN
Broken: C-C in CC(C)CCCCN 88.1, S-H in hydrogen sulfide, S 90.9
Formed: C-S in methanethiol, CS 74.4, C-H in CCCCCCN 98.6
ΔH = 179.0 - 173.0 = 6.0 kcal/mol

CC(C)CCCS + bromine, BrBr -> bromomethane, CBr + CC(Br)CCCS
Broken: C-C in CC(C)CCCS 87.9, Br-Br in bromine, BrBr 46.0
Formed: C-Br in bromomethane, CBr 70.2, C-Br in CC(Br)CCCS 71.3
ΔH = 133.9 - 141.5 = -7.6 kcal/mol